Vibrations (calculated, gas phase, harmonic)

N#Cc1ccc(/C=C/C=C\C=C\C(N)=O)cc1, C14H12N2O

Vibrational wavenumbers, cm⁻¹: 18, 31, 37, 52, 92, 116, 130, 151, 157, 178, 194, 211, 263, 288, 357, 376, 405, 419, 473, 491, 516, 552, 553, 566, 634, 651, 667, 716, 737, 750, 796, 842, 847, 863, 875, 890, 931, 961, 976, 989, 1000, 1020, 1036, 1046, 1091, 1131, 1176, 1197, 1223, 1228, 1241, 1270, 1293, 1314, 1328, 1346, 1355, 1380, 1437, 1462, 1545, 1599, 1621, 1629, 1652, 1669, 1677, 1755, 2277, 3145, 3153, 3160, 3172, 3178, 3184, 3192, 3199, 3211, 3213, 3612, 3752
Zero-point energy: 6.133 eV
Entropy at 298.15 K (vibrations below 60 cm^-1 counted as 60): 547.0 J/(mol K)
Rotational constants (GHz): 1.059, 0.135, 0.120

N#Cc1ccc(/C=C/C=C/C=C\C2CC2)cc1, C16H15N

Vibrational wavenumbers, cm⁻¹: 16, 32, 40, 42, 80, 97, 121, 152, 193, 206, 221, 243, 300, 335, 337, 398, 406, 472, 482, 516, 542, 556, 566, 657, 676, 730, 744, 752, 778, 823, 829, 842, 846, 862, 870, 901, 941, 953, 975, 985, 987, 990, 1025, 1036, 1056, 1082, 1108, 1128, 1130, 1148, 1175, 1196, 1206, 1217, 1226, 1233, 1244, 1264, 1309, 1324, 1330, 1336, 1358, 1379, 1440, 1455, 1473, 1514, 1545, 1599, 1629, 1650, 1670, 1679, 2276, 3139, 3142, 3143, 3143, 3146, 3148, 3159, 3163, 3172, 3185, 3197, 3210, 3212, 3230, 3243
Zero-point energy: 7.102 eV
Entropy at 298.15 K (vibrations below 60 cm^-1 counted as 60): 540.2 J/(mol K)
Rotational constants (GHz): 1.590, 0.119, 0.112

N#Cc1ccc(/C=C/C=C\C=C\C=O)cc1, C14H11NO

Vibrational wavenumbers, cm⁻¹: 14, 35, 53, 75, 102, 118, 146, 157, 178, 217, 247, 274, 304, 386, 405, 421, 434, 500, 517, 537, 556, 558, 655, 682, 730, 753, 782, 840, 846, 864, 868, 888, 959, 976, 988, 994, 1012, 1023, 1036, 1048, 1131, 1139, 1181, 1197, 1222, 1228, 1243, 1278, 1292, 1315, 1328, 1347, 1356, 1409, 1437, 1460, 1545, 1598, 1616, 1652, 1665, 1670, 1742, 2278, 2917, 3147, 3152, 3159, 3177, 3184, 3185, 3186, 3198, 3212, 3213
Zero-point energy: 5.656 eV
Entropy at 298.15 K (vibrations below 60 cm^-1 counted as 60): 519.6 J/(mol K)
Rotational constants (GHz): 1.287, 0.148, 0.133

N#Cc1ccc(/C=C/C=C/C=C\CCO)cc1, C15H15NO

Vibrational wavenumbers, cm⁻¹: 17, 26, 41, 46, 81, 110, 116, 139, 177, 203, 208, 222, 278, 315, 326, 379, 395, 406, 428, 473, 477, 537, 544, 559, 564, 624, 657, 732, 746, 769, 828, 846, 856, 861, 868, 900, 907, 950, 975, 988, 994, 1004, 1024, 1036, 1064, 1091, 1130, 1144, 1175, 1196, 1202, 1219, 1228, 1243, 1255, 1280, 1310, 1327, 1331, 1338, 1348, 1360, 1384, 1423, 1440, 1452, 1492, 1518, 1545, 1600, 1631, 1651, 1671, 1682, 2278, 3011, 3048, 3102, 3110, 3142, 3144, 3146, 3160, 3164, 3173, 3184, 3197, 3210, 3213, 3806
Zero-point energy: 7.095 eV
Entropy at 298.15 K (vibrations below 60 cm^-1 counted as 60): 549.8 J/(mol K)
Rotational constants (GHz): 1.429, 0.119, 0.113

N#Cc1ccc(/C=C/C=C\C=C/CCO)cc1, C15H15NO

Vibrational wavenumbers, cm⁻¹: 17, 22, 38, 46, 70, 117, 128, 143, 148, 184, 209, 241, 277, 304, 354, 383, 394, 406, 430, 481, 503, 541, 544, 560, 570, 655, 676, 730, 753, 765, 814, 843, 847, 857, 865, 888, 902, 961, 976, 988, 992, 1000, 1014, 1024, 1036, 1088, 1110, 1131, 1166, 1196, 1204, 1225, 1230, 1239, 1263, 1284, 1299, 1325, 1335, 1347, 1352, 1384, 1401, 1425, 1441, 1482, 1493, 1518, 1545, 1598, 1618, 1651, 1670, 1677, 2278, 3010, 3050, 3104, 3111, 3145, 3150, 3157, 3172, 3185, 3185, 3194, 3197, 3210, 3212, 3804
Zero-point energy: 7.102 eV
Entropy at 298.15 K (vibrations below 60 cm^-1 counted as 60): 549.4 J/(mol K)
Rotational constants (GHz): 1.639, 0.119, 0.115

N#Cc1ccc(/C=C/C=C\C=C\CCO)cc1, C15H15NO

Vibrational wavenumbers, cm⁻¹: 15, 20, 43, 45, 83, 108, 129, 144, 159, 177, 192, 240, 275, 294, 318, 373, 405, 412, 425, 449, 483, 517, 532, 552, 561, 644, 662, 730, 750, 776, 836, 845, 849, 863, 880, 887, 924, 956, 974, 987, 993, 997, 1015, 1036, 1056, 1090, 1123, 1131, 1175, 1196, 1206, 1223, 1226, 1236, 1261, 1292, 1310, 1319, 1328, 1348, 1357, 1358, 1383, 1427, 1437, 1459, 1481, 1519, 1545, 1599, 1626, 1652, 1672, 1689, 2278, 3008, 3039, 3094, 3110, 3131, 3145, 3150, 3160, 3170, 3182, 3184, 3197, 3210, 3212, 3806
Zero-point energy: 7.089 eV
Entropy at 298.15 K (vibrations below 60 cm^-1 counted as 60): 552.5 J/(mol K)
Rotational constants (GHz): 0.942, 0.134, 0.121